Computed electron affinities of radicals (isolated molecules, 298.15 K, ±2 kJ/mol)

radical,anion,electron affinity (kJ/mol)
CSN1CC[N]CC1,CSN1CC[N-]CC1,102.3
CSN1CCN([S])CC1,CSN1CCN([S-])CC1,145.4
[CH2]C(=O)NN1CCN(SC)CC1,[CH2-]C(=O)NN1CCN(SC)CC1,171.4
[CH2]C(=O)ON1CCN(SC)CC1,[CH2-]C(=O)ON1CCN(SC)CC1,178.3
CSN1CCN([N]C(C)=O)CC1,CSN1CCN([N-]C(C)=O)CC1,202.7
[CH2]S(=O)(=O)N1CCN(SC)CC1,[CH2-]S(=O)(=O)N1CCN(SC)CC1,227.4